# Enthalpies of isomers of C4H6F3NO2 (calculated, gas phase, 298.15 K, machine-learned potential, ±0.5 kcal/mol)

isomer                     ΔH relative to the lowest isomer listed (kcal/mol)
FC(F)(F)O[C@@H]1CNOC1      35.6
CO[N@@]1C[C@@H]1OC(F)(F)F  61.2
N/C=C\[C@@H](O)OC(F)(F)F   0.0